**Bond strengths, computed (gas phase, 298.15 K, ±0.5 kcal/mol)**

**NC(=O)C1CC([N+](=O)[O-])CO1**

bond	radicals formed	bond dissociation enthalpy (kcal/mol)
N-H	[NH]C(=O)C1CC([N+](=O)[O-])CO1 + [H]	115.7
C-N	[NH2] + O=[C]C1CC([N+](=O)[O-])CO1	102.3
C-H	NC(=O)C1[CH]C([N+](=O)[O-])CO1 + [H]	99.6
C-H	NC(=O)C1C[C]([N+](=O)[O-])CO1 + [H]	95.4
C-H	NC(=O)C1CC([N+](=O)[O-])[CH]O1 + [H]	93.2
C-H	NC(=O)[C]1CC([N+](=O)[O-])CO1 + [H]	87.9
C-C	N[C]=O + O=[N+]([O-])C1C[CH]OC1	84.6
C-N	NC(=O)C1C[CH]CO1 + O=[N+][O-]	59.5

**NC(=O)C1CC(c2ccccc2)CO1**

bond	radicals formed	bond dissociation enthalpy (kcal/mol)
N-H	[NH]C(=O)C1CC(c2ccccc2)CO1 + [H]	115.1
C-H	NC(=O)C1CC(c2c[c]ccc2)CO1 + [H]	113.0
C-H	NC(=O)C1CC(c2cc[c]cc2)CO1 + [H]	113.0
C-H	NC(=O)C1CC(c2[c]cccc2)CO1 + [H]	112.8
C-N	[NH2] + O=[C]C1CC(c2ccccc2)CO1	102.0
C-C	NC(=O)C1C[CH]CO1 + [c]1ccccc1	101.2
C-H	NC(=O)C1[CH]C(c2ccccc2)CO1 + [H]	98.6
C-H	NC(=O)C1CC(c2ccccc2)[CH]O1 + [H]	94.9
C-H	NC(=O)[C]1CC(c2ccccc2)CO1 + [H]	86.2
C-H	NC(=O)C1C[C](c2ccccc2)CO1 + [H]	85.8
C-C	N[C]=O + [CH]1CC(c2ccccc2)CO1	84.6

**NC(=O)C1COC(Br)C1**

bond	radicals formed	bond dissociation enthalpy (kcal/mol)
N-H	[NH]C(=O)C1COC(Br)C1 + [H]	113.1
C-N	[NH2] + O=[C]C1COC(Br)C1	100.1
C-H	NC(=O)C1CO[C](Br)C1 + [H]	97.5
C-H	NC(=O)C1[CH]C(Br)OC1 + [H]	96.5
C-H	NC(=O)C1[CH]OC(Br)C1 + [H]	96.1
C-H	NC(=O)[C]1COC(Br)C1 + [H]	92.7
C-C	N[C]=O + BrC1C[CH]CO1	85.4
C-Br	NC(=O)C1C[CH]OC1 + [Br]	69.2

**NC(=O)C1COC(C(=O)O)C1**

bond	radicals formed	bond dissociation enthalpy (kcal/mol)
N-H	[NH]C(=O)C1COC(C(=O)O)C1 + [H]	113.8
O-H	NC(=O)C1COC(C([O])=O)C1 + [H]	111.1
C-O	NC(=O)C1COC([C]=O)C1 + [OH]	109.6
C-N	[NH2] + O=[C]C1COC(C(=O)O)C1	100.7
C-H	NC(=O)C1[CH]C(C(=O)O)OC1 + [H]	98.1
C-H	NC(=O)C1[CH]OC(C(=O)O)C1 + [H]	95.4
C-H	NC(=O)[C]1COC(C(=O)O)C1 + [H]	93.1
C-C	NC(=O)C1C[CH]OC1 + O=[C]O	86.6
C-C	N[C]=O + O=C(O)C1C[CH]CO1	86.0
C-H	NC(=O)C1CO[C](C(=O)O)C1 + [H]	85.6